Conformers of N#Cc1cnc(OC(=O)[C@@H]2CCC[C@@H](F)N2)[nH]1 (calculated, gas phase, atoms numbered as in the SMILES, hydrogens last, ±0.004 eV)

conformer: shape, relative energy (eV)
1: N5-C6-O7-C8 -178°; C6-O7-C8-O9 -1°; O7-C8-C10-C11 -75°; C8 on C10 equatorial; F15 on C14 axial; hydrogen bond N17-H···O9 2.03 Å, 0.000
2: N5-C6-O7-C8 -178°; C6-O7-C8-O9 0°; O7-C8-C10-C11 -51°; C8 on C10 axial; F15 on C14 equatorial; hydrogen bond N17-H···O9 2.03 Å, 0.014
3: N5-C6-O7-C8 -178°; C6-O7-C8-O9 -1°; O7-C8-C10-C11 -51°; hydrogen bond N17-H···O9 2.03 Å, 0.045
4: N5-C6-O7-C8 179°; C6-O7-C8-O9 0°; O7-C8-C10-C11 159°; C8 on C10 axial; F15 on C14 equatorial; hydrogen bond N17-H···O9 2.03 Å, 0.048
5: N5-C6-O7-C8 178°; C6-O7-C8-O9 -1°; O7-C8-C10-C11 84°; C8 on C10 equatorial; F15 on C14 axial; hydrogen bond N17-H···O9 2.03 Å, 0.050